Deprotonation enthalpies, computed (isolated molecules, 298.15 K, ±0.5 kcal/mol):

Cc1ccc(OS(=O)(=O)O)cc1:

ion formed: atom; deprotonation enthalpy (kcal/mol)
Cc1ccc(OS(=O)(=O)[O-])cc1: O; 307.1

N#CCNC(=O)NC[N+](=O)[O-]:

N#CC[N-]C(=O)NC[N+](=O)[O-]: N; 333.0
N#CCNC(=O)[N-]C[N+](=O)[O-]: N; 333.7
N#CCNC(=O)N[CH-][N+](=O)[O-]: C; 335.2
N#C[CH-]NC(=O)NC[N+](=O)[O-]: C; 346.0